Computed proton affinities (isolated molecules, 298.15 K, ±1.9 kJ/mol)

**CSCC(=O)NCN**

ion formed        atom  proton affinity (kJ/mol)
CSCC(=O)NC[NH3+]  N     924
CSCC(=[OH+])NCN   O     924

**C=Cc1cccnc1N**

ion formed         atom  proton affinity (kJ/mol)
C=Cc1ccc[nH+]c1N   N     953
C=Cc1cccnc1[NH3+]  N     880

**OCC=CC1CO1**

ion formed       atom  proton affinity (kJ/mol)
OCC=CC1C[OH+]1   O     864
[OH2+]CC=CC1CO1  O     788

**NC(=O)n1ncnn1**

ion formed         atom  proton affinity (kJ/mol)
NC(=O)n1nc[nH+]n1  N     839
NC(=[OH+])n1ncnn1  O     810
NC(=O)n1ncn[nH+]1  N     806
NC(=O)n1nnc[nH+]1  N     804

**C#CCOC(=O)CC=C**

ion formed          atom  proton affinity (kJ/mol)
C#CCOC(=[OH+])CC=C  O     840
C#CC[OH+]C(=O)CC=C  O     741

**N#CCOCCCl**

ion formed     atom  proton affinity (kJ/mol)
[NH+]#CCOCCCl  N     786
N#CC[OH+]CCCl  O     749

**Nc1ccc(Br)cn1**

ion formed          atom  proton affinity (kJ/mol)
Nc1ccc(Br)c[nH+]1   N     926
[NH3+]c1ccc(Br)cn1  N     857